Conformers, computed (gas phase, atoms numbered as in the SMILES, hydrogens last, ±0.4 kJ/mol)

O[C@H](Cc1ccc(F)cc1)C1CCC1:

conformer: shape | energy above the lowest (kJ/mol)
- 1: H15-O1-C2-C3 -59°; O1-C2-C3-C4 62°; C2-C3-C4-C5 -94°; O1-C2-C11-C12 -171° | 0.0
- 2: H15-O1-C2-C3 175°; O1-C2-C3-C4 176°; C2-C3-C4-C5 108°; O1-C2-C11-C12 -163° | 3.7
- 3: H15-O1-C2-C3 -58°; O1-C2-C3-C4 59°; C2-C3-C4-C5 -93°; O1-C2-C11-C12 -53° | 3.8
- 4: H15-O1-C2-C3 -178°; O1-C2-C3-C4 70°; C2-C3-C4-C5 100°; O1-C2-C11-C12 -169° | 3.9
- 5: H15-O1-C2-C3 -178°; O1-C2-C3-C4 174°; C2-C3-C4-C5 102°; O1-C2-C11-C12 -53° | 4.2

CC(=O)c1cccc2ccccc12:

- 1: C1-C2-C4-C5 21° | 0.0
- 2: C1-C2-C4-C5 -134° | 7.6

CC(=O)O[C@H]1N[C@H]1C:

- 1: C1-C2-O4-C5 179°; C2-O4-C5-N6 -160° | 0.0
- 2: C1-C2-O4-C5 177°; C2-O4-C5-N6 -159° | 0.2
- 3: C1-C2-O4-C5 -180°; C2-O4-C5-N6 -160° | 4.8
- 4: C1-C2-O4-C5 179°; C2-O4-C5-N6 -161° | 5.0
- 5: C1-C2-O4-C5 180°; C2-O4-C5-N6 -159° | 6.1

ClC/C=N/Cc1ccncc1:

- 1: Cl1-C2-C3-N4 -124°; C3-N4-C5-C6 123°; N4-C5-C6-C7 -134° | 0.0
- 2: Cl1-C2-C3-N4 120°; C3-N4-C5-C6 119°; N4-C5-C6-C7 -28° | 0.2
- 3: Cl1-C2-C3-N4 -118°; C3-N4-C5-C6 -116°; N4-C5-C6-C7 -149° | 0.3
- 4: Cl1-C2-C3-N4 127°; C3-N4-C5-C6 124°; N4-C5-C6-C7 -135° | 0.5

ClC/C=N\Cc1ccncc1:

- 1: Cl1-C2-C3-N4 92°; C3-N4-C5-C6 90°; N4-C5-C6-C7 -147° | 0.0
- 2: Cl1-C2-C3-N4 96°; C3-N4-C5-C6 -166°; N4-C5-C6-C7 167° | 0.2
- 3: Cl1-C2-C3-N4 -118°; C3-N4-C5-C6 -80°; N4-C5-C6-C7 145° | 0.2
- 4: Cl1-C2-C3-N4 -127°; C3-N4-C5-C6 -81°; N4-C5-C6-C7 -45° | 0.3
- 5: Cl1-C2-C3-N4 85°; C3-N4-C5-C6 -148°; N4-C5-C6-C7 159° | 0.4